Geometry and vibrations, calculated (gas phase, Å, at the energy minimum)

ON[C@H]1CCNC[C@H](SC[C@H]2CCCCN2)C1, C12H25N3OS

42
ON[C@H]1CCNC[C@H](SC[C@H]2CCCCN2)C1
O -1.137 1.952 0.894
N -0.534 1.270 1.999
C 0.829 1.777 2.186
C 1.376 1.130 3.455
C 1.731 -0.355 3.358
N 2.878 -0.648 2.506
C 2.598 -0.871 1.097
C 1.552 0.061 0.462
S 1.753 -0.156 -1.338
C 0.424 0.853 -2.049
C -0.930 0.177 -2.227
C -0.900 -0.981 -3.219
C -2.285 -1.603 -3.365
C -2.839 -2.003 -2.002
C -2.809 -0.815 -1.049
N -1.477 -0.216 -0.922
C 1.666 1.506 0.931
H -1.343 1.216 0.277
H -1.079 1.577 2.797
H 0.810 2.864 2.333
H 2.273 1.676 3.762
H 0.648 1.268 4.262
H 1.949 -0.716 4.365
H 0.876 -0.928 2.997
H 3.576 0.074 2.614
H 2.264 -1.902 0.959
H 3.544 -0.772 0.560
H 0.563 -0.295 0.739
H 0.309 1.753 -1.448
H 0.800 1.154 -3.027
H -1.609 0.945 -2.618
H -0.188 -1.729 -2.857
H -0.534 -0.627 -4.185
H -2.960 -0.875 -3.825
H -2.247 -2.465 -4.032
H -2.231 -2.810 -1.583
H -3.859 -2.381 -2.093
H -3.149 -1.100 -0.053
H -3.484 -0.035 -1.410
H -0.851 -0.918 -0.535
H 1.314 2.183 0.157
H 2.710 1.765 1.123

Harmonic vibrations (cm^-1): 40, 53, 76, 97, 109, 151, 160, 180, 200, 236, 248, 265, 272, 295, 322, 338, 358, 361, 392, 433, 444, 461, 514, 527, 541, 617, 621, 694, 708, 784, 808, 815, 825, 831, 844, 852, 871, 897, 900, 915, 925, 944, 956, 970, 981, 1002, 1026, 1061, 1064, 1073, 1080, 1084, 1098, 1118, 1131, 1156, 1165, 1180, 1193, 1221, 1226, 1246, 1262, 1268, 1280, 1296, 1307, 1316, 1323, 1338, 1345, 1361, 1368, 1372, 1374, 1386, 1388, 1393, 1395, 1400, 1403, 1408, 1450, 1461, 1472, 1480, 1491, 1493, 1493, 1497, 1498, 1507, 1508, 1513, 1570, 2982, 2996, 3011, 3018, 3022, 3025, 3027, 3033, 3035, 3044, 3053, 3059, 3071, 3073, 3078, 3083, 3090, 3093, 3111, 3115, 3121, 3382, 3466, 3480, 3545
Zero-point energy: 239.3 kcal/mol
Entropy at 298.15 K (vibrations below 60 cm^-1 counted as 60): 539.7 J/(mol K)
Rotational constants (GHz): 0.705, 0.263, 0.234

ON[C@H]1CCNC[C@H](SC[C@@H]2CCCCN2)C1, C12H25N3OS

42
ON[C@H]1CCNC[C@H](SC[C@@H]2CCCCN2)C1
O 1.116 3.996 -1.699
N 1.053 2.561 -1.588
C 2.206 2.107 -0.800
C 2.012 2.575 0.638
C 3.131 2.174 1.588
N 3.542 0.791 1.386
C 2.473 -0.192 1.443
C 1.596 -0.180 0.168
S 1.238 -1.909 -0.262
C -0.268 -1.680 -1.231
C -1.520 -1.462 -0.392
C -1.953 -2.728 0.332
C -3.246 -2.494 1.105
C -4.325 -1.940 0.182
C -3.814 -0.703 -0.537
N -2.598 -1.031 -1.277
C 2.262 0.577 -0.974
H 0.265 4.273 -1.354
H 1.210 2.259 -2.544
H 3.128 2.550 -1.194
H 1.931 3.662 0.639
H 1.056 2.195 1.000
H 2.789 2.367 2.615
H 4.007 2.801 1.412
H 4.263 0.546 2.048
H 2.951 -1.169 1.531
H 1.820 -0.076 2.319
H 0.632 0.276 0.386
H -0.387 -2.575 -1.842
H -0.115 -0.840 -1.913
H -1.306 -0.692 0.370
H -1.153 -3.054 0.997
H -2.109 -3.509 -0.418
H -3.057 -1.775 1.909
H -3.579 -3.418 1.579
H -5.226 -1.692 0.747
H -4.594 -2.692 -0.562
H -4.557 -0.333 -1.243
H -3.634 0.089 0.207
H -2.294 -0.220 -1.801
H 1.763 0.315 -1.911
H 3.295 0.250 -1.058

Harmonic vibrations (cm^-1): 19, 27, 32, 57, 74, 128, 135, 163, 208, 242, 246, 252, 260, 281, 310, 322, 330, 342, 368, 388, 430, 470, 476, 480, 511, 556, 558, 597, 732, 769, 785, 795, 802, 837, 844, 868, 873, 890, 899, 914, 929, 946, 958, 964, 1006, 1012, 1045, 1047, 1056, 1075, 1084, 1102, 1112, 1135, 1154, 1160, 1178, 1179, 1205, 1208, 1230, 1238, 1240, 1267, 1272, 1282, 1296, 1303, 1312, 1334, 1336, 1344, 1351, 1363, 1363, 1370, 1371, 1385, 1388, 1390, 1421, 1422, 1428, 1460, 1471, 1480, 1489, 1490, 1496, 1499, 1500, 1505, 1509, 1511, 1521, 2910, 2932, 2955, 2961, 3000, 3019, 3027, 3034, 3035, 3038, 3050, 3064, 3066, 3079, 3080, 3082, 3089, 3093, 3100, 3104, 3124, 3476, 3508, 3558, 3841
Zero-point energy: 238.3 kcal/mol
Entropy at 298.15 K (vibrations below 60 cm^-1 counted as 60): 560.3 J/(mol K)
Rotational constants (GHz): 0.606, 0.220, 0.188

ON[C@H]1CCNC[C@@H](SC[C@@H]2CCCCN2)C1, C12H25N3OS

42
ON[C@H]1CCNC[C@@H](SC[C@@H]2CCCCN2)C1
O 4.321 2.616 1.293
N 4.568 1.230 0.998
C 3.620 0.799 -0.032
C 3.984 -0.649 -0.345
C 2.917 -1.398 -1.137
N 2.299 -0.566 -2.167
C 1.034 0.025 -1.739
C 1.231 1.231 -0.825
S -0.386 1.903 -0.327
C -0.979 0.660 0.860
C -2.454 0.359 0.650
C -2.974 -0.573 1.737
C -4.439 -0.923 1.493
C -4.632 -1.473 0.084
C -4.052 -0.509 -0.938
N -2.642 -0.280 -0.645
C 2.157 1.014 0.372
H 5.172 3.017 1.108
H 4.320 0.762 1.866
H 3.828 1.414 -0.908
H 4.158 -1.185 0.595
H 4.928 -0.650 -0.889
H 2.151 -1.788 -0.454
H 3.380 -2.263 -1.612
H 2.127 -1.122 -2.991
H 0.495 0.361 -2.625
H 0.397 -0.713 -1.231
H 1.652 2.045 -1.421
H -0.814 1.026 1.873
H -0.414 -0.261 0.722
H -3.021 1.304 0.714
H -2.369 -1.484 1.722
H -2.849 -0.103 2.715
H -5.045 -0.020 1.611
H -4.788 -1.640 2.238
H -4.118 -2.432 -0.010
H -5.690 -1.640 -0.120
H -4.133 -0.920 -1.944
H -4.631 0.427 -0.911
H -2.229 0.314 -1.354
H 2.110 1.912 0.987
H 1.811 0.175 0.985

Harmonic vibrations (cm^-1): 4, 34, 46, 70, 108, 110, 145, 169, 185, 196, 221, 252, 279, 294, 313, 333, 339, 342, 371, 414, 452, 455, 472, 478, 484, 502, 568, 575, 734, 758, 782, 788, 831, 837, 843, 873, 882, 885, 895, 903, 938, 949, 950, 965, 1010, 1019, 1040, 1054, 1076, 1084, 1104, 1116, 1134, 1136, 1150, 1165, 1172, 1176, 1194, 1208, 1220, 1226, 1238, 1265, 1282, 1289, 1296, 1302, 1311, 1332, 1341, 1344, 1358, 1368, 1370, 1376, 1378, 1388, 1391, 1405, 1410, 1420, 1429, 1464, 1478, 1479, 1486, 1488, 1490, 1493, 1495, 1498, 1502, 1511, 1511, 2905, 2935, 2962, 2968, 3018, 3022, 3022, 3025, 3038, 3047, 3056, 3070, 3076, 3077, 3080, 3083, 3087, 3090, 3095, 3100, 3116, 3454, 3502, 3561, 3840
Zero-point energy: 238.3 kcal/mol
Entropy at 298.15 K (vibrations below 60 cm^-1 counted as 60): 558.8 J/(mol K)
Rotational constants (GHz): 0.797, 0.183, 0.170

CN(C)NC(=O)NCc1ccccc1, C10H15N3O

29
CN(C)NC(=O)NCc1ccccc1
C -1.822 0.978 1.556
N -1.435 2.027 0.621
C -2.040 3.303 0.968
N -1.820 1.683 -0.691
C -0.937 0.917 -1.449
O -1.343 0.246 -2.384
N 0.365 1.041 -1.091
C 1.367 0.153 -1.648
C 1.549 -1.101 -0.829
C 2.694 -1.294 -0.060
C 2.839 -2.436 0.723
C 1.834 -3.394 0.744
C 0.686 -3.209 -0.023
C 0.544 -2.072 -0.806
H -2.909 0.818 1.559
H -1.508 1.258 2.559
H -1.328 0.049 1.277
H -1.717 3.585 1.968
H -3.136 3.253 0.955
H -1.714 4.055 0.256
H -2.769 1.338 -0.791
H 0.529 1.492 -0.205
H 1.041 -0.095 -2.656
H 2.310 0.693 -1.715
H 3.478 -0.548 -0.079
H 3.735 -2.576 1.312
H 1.945 -4.283 1.349
H -0.094 -3.958 -0.014
H -0.343 -1.924 -1.409

Harmonic vibrations (cm^-1): 18, 23, 54, 77, 123, 135, 177, 239, 258, 278, 310, 354, 370, 410, 427, 464, 496, 537, 587, 608, 627, 632, 705, 715, 768, 794, 828, 867, 882, 926, 938, 994, 1010, 1017, 1029, 1043, 1050, 1098, 1107, 1122, 1153, 1173, 1189, 1199, 1237, 1259, 1266, 1290, 1315, 1341, 1367, 1391, 1438, 1442, 1474, 1484, 1490, 1491, 1500, 1510, 1517, 1532, 1564, 1633, 1654, 1760, 2969, 2977, 3068, 3088, 3098, 3128, 3134, 3154, 3168, 3178, 3186, 3195, 3206, 3486, 3605
Zero-point energy: 155.0 kcal/mol
Entropy at 298.15 K (vibrations below 60 cm^-1 counted as 60): 487.1 J/(mol K)
Rotational constants (GHz): 1.210, 0.378, 0.351

O=[N+]([O-])[C@H]1CSC[C@@H]1OC(F)(F)F, C5H6F3NO3S

19
O=[N+]([O-])[C@H]1CSC[C@@H]1OC(F)(F)F
O 1.502 -0.954 1.959
N 1.022 -1.647 1.075
O 1.095 -2.860 1.010
C 0.307 -0.955 -0.059
C -1.079 -1.540 -0.228
S -2.077 -0.817 1.106
C -0.993 0.642 1.293
C 0.113 0.523 0.257
O -0.358 1.130 -0.965
C 0.550 1.869 -1.620
F 0.001 2.307 -2.734
F 0.962 2.919 -0.906
F 1.648 1.166 -1.933
H 0.939 -1.111 -0.931
H -1.469 -1.252 -1.201
H -1.069 -2.622 -0.137
H -0.567 0.640 2.292
H -1.553 1.558 1.130
H 1.027 1.006 0.590

Harmonic vibrations (cm^-1): 32, 50, 66, 68, 92, 186, 213, 266, 314, 336, 438, 473, 492, 517, 608, 628, 635, 670, 705, 709, 748, 830, 861, 886, 923, 947, 986, 1013, 1058, 1110, 1160, 1182, 1198, 1258, 1263, 1283, 1315, 1322, 1330, 1352, 1400, 1406, 1477, 1486, 1614, 3091, 3094, 3121, 3140, 3156, 3161
Zero-point energy: 79.6 kcal/mol
Entropy at 298.15 K (vibrations below 60 cm^-1 counted as 60): 459.9 J/(mol K)
Rotational constants (GHz): 1.140, 0.477, 0.413

C#CC[C@H](OC(C)=O)C(=O)OC, C8H10O4

22
C#CC[C@H](OC(C)=O)C(=O)OC
C 2.195 2.392 0.214
C 1.903 1.435 -0.455
C 1.534 0.252 -1.227
C 0.220 -0.372 -0.767
O -0.821 0.540 -1.063
C -2.069 0.014 -1.010
C -3.101 1.083 -1.175
O -2.279 -1.159 -0.850
C 0.228 -0.664 0.725
O -0.509 -0.170 1.531
O 1.190 -1.550 1.007
C 1.296 -1.881 2.398
H 2.449 3.241 0.798
H 2.315 -0.501 -1.137
H 1.435 0.508 -2.281
H 0.056 -1.312 -1.293
H -3.101 1.703 -0.281
H -2.855 1.717 -2.022
H -4.075 0.626 -1.306
H 1.519 -0.990 2.978
H 2.104 -2.599 2.466
H 0.363 -2.314 2.750

Harmonic vibrations (cm^-1): 39, 52, 68, 78, 89, 108, 146, 160, 199, 214, 279, 329, 338, 355, 363, 498, 580, 595, 650, 653, 662, 677, 800, 858, 877, 966, 981, 1006, 1041, 1072, 1088, 1135, 1187, 1219, 1248, 1260, 1277, 1317, 1370, 1407, 1415, 1469, 1481, 1482, 1487, 1497, 1508, 1809, 1826, 2184, 3068, 3068, 3069, 3094, 3117, 3145, 3154, 3183, 3185, 3465
Zero-point energy: 107.1 kcal/mol
Entropy at 298.15 K (vibrations below 60 cm^-1 counted as 60): 487.1 J/(mol K)
Rotational constants (GHz): 1.169, 0.761, 0.560